# Bond dissociation enthalpy by substituent, computed (isolated molecules, 298.15 K, ±0.02 eV)

substituent: molecule | product | bond dissociation enthalpy (eV)
ethynyl: C#CCNC(=O)C(N)C(=O)O | C#CCNC(=O)[CH]C(=O)O + [NH2] | 3.602
formyl: NC(C(=O)O)C(=O)NCC=O | [NH2] + O=CCNC(=O)[CH]C(=O)O | 3.583
ethyl: CCCNC(=O)C(N)C(=O)O | CCCNC(=O)[CH]C(=O)O + [NH2] | 3.628
acetamido: CC(=O)NCNC(=O)C(N)C(=O)O | CC(=O)NCNC(=O)[CH]C(=O)O + [NH2] | 3.582
phenyl: NC(C(=O)O)C(=O)NCc1ccccc1 | [NH2] + O=C(O)[CH]C(=O)NCc1ccccc1 | 3.623
cyclopropyl: NC(C(=O)O)C(=O)NCC1CC1 | [NH2] + O=C(O)[CH]C(=O)NCC1CC1 | 3.610
H: CNC(=O)C(N)C(=O)O | CNC(=O)[CH]C(=O)O + [NH2] | 3.617
mercapto: NC(C(=O)O)C(=O)NCS | [NH2] + O=C(O)[CH]C(=O)NCS | 3.584
vinyl: C=CCNC(=O)C(N)C(=O)O | C=CCNC(=O)[CH]C(=O)O + [NH2] | 3.630
chloro: NC(C(=O)O)C(=O)NCCl | [NH2] + O=C(O)[CH]C(=O)NCCl | 3.581
bromo: NC(C(=O)O)C(=O)NCBr | [NH2] + O=C(O)[CH]C(=O)NCBr | 3.571
dimethylamino: CN(C)CNC(=O)C(N)C(=O)O | CN(C)CNC(=O)[CH]C(=O)O + [NH2] | 3.636
fluoro: NC(C(=O)O)C(=O)NCF | [NH2] + O=C(O)[CH]C(=O)NCF | 3.588
acetyl: CC(=O)CNC(=O)C(N)C(=O)O | CC(=O)CNC(=O)[CH]C(=O)O + [NH2] | 3.569
benzyl: NC(C(=O)O)C(=O)NCCc1ccccc1 | [NH2] + O=C(O)[CH]C(=O)NCCc1ccccc1 | 3.597
amino: NCNC(=O)C(N)C(=O)O | NCNC(=O)[CH]C(=O)O + [NH2] | 3.605
hydroxymethyl: NC(C(=O)O)C(=O)NCCO | [NH2] + O=C(O)[CH]C(=O)NCCO | 3.646
methoxycarbonyl: COC(=O)CNC(=O)C(N)C(=O)O | COC(=O)CNC(=O)[CH]C(=O)O + [NH2] | 3.556
methyl: CCNC(=O)C(N)C(=O)O | CCNC(=O)[CH]C(=O)O + [NH2] | 3.621
tert-butyl: CC(C)(C)CNC(=O)C(N)C(=O)O | CC(C)(C)CNC(=O)[CH]C(=O)O + [NH2] | 3.636